Computed enthalpies of isomers (isolated molecules, 298.15 K, machine-learned potential, ±0.011 eV)

**C10H11NO2S**

isomer: ΔH relative to the lowest isomer listed (eV)
- C=CO[C@@H](/C=C\C(N)=O)c1cccs1: 0.018
- C=CO[C@@H](/C=C/C(N)=O)c1cccs1: 0.000

**C11H17NO2S2**

- CC(C)(C)[C@H]1C[C@H](S(=O)(=O)c2cncs2)C1: 0.033
- CC(C)(C)[C@H]1C[C@@H](S(=O)(=O)c2cncs2)C1: 0.000